Computed electron affinities of radicals (gas phase, 298.15 K, machine-learned potential, ±3 kJ/mol)

radical                          anion                             electron affinity (kJ/mol)
[C]#CCC(C)(CC(N)CCO)C1(SC)CSC1   [C-]#CCC(C)(CC(N)CCO)C1(SC)CSC1   332.4
C#CCC(C)(CC([NH])CCO)C1(SC)CSC1  C#CCC(C)(CC([NH-])CCO)C1(SC)CSC1  155.2
C#CCC(C)(CC(N)CC[O])C1(SC)CSC1   C#CCC(C)(CC(N)CC[O-])C1(SC)CSC1   235.6
N#C[CH]Br                        N#C[CH-]Br                        196.8
[NH]c1ccc(C(O)C=C[SiH3])cc1      [NH-]c1ccc(C(O)C=C[SiH3])cc1      198.5